# Reaction energies (computed, isolated molecules, 298.15 K, ±0.8 kcal/mol)

{"reaction": "CC(=O)Oc1cc2ccccc2o1 + ClCl (chlorine) -> CC(=O)Oc1cc2cc(Cl)ccc2o1 + Cl (hydrogen chloride)", "type": "chlorination of the aromatic ring", "reaction_enthalpy_kcal_per_mol": -28.9, "gibbs_energy_of_reaction_kcal_per_mol": -28.4}